**Bond lengths and angles of C[Si](C)(C/C=C/[C@H]1CNC[C@@H]2CCCCCC[C@H]21)c1ccnnc1 (calculated, gas phase, atoms numbered as in the SMILES, hydrogens last)**

bond: length (Å)
C1-Si2: 1.865
Si2-C3: 1.864
Si2-C4: 1.884
C4-C5: 1.501
C5=C6: 1.336
C6-C7: 1.507
C7-C8: 1.528
C8-N9: 1.456
N9-C10: 1.455
C10-C11: 1.536
C11-C12: 1.533
C12-C13: 1.535
C13-C14: 1.534
C14-C15: 1.524
C15-C16: 1.523
C16-C17: 1.530
C17-C18: 1.539
Si2-C19: 1.884
C19:C20: 1.388
C20:C21: 1.392
C21:N22: 1.332
N22:N23: 1.332
N23:C24: 1.333
C18-C7: 1.552
C24:C19: 1.402
C18-C11: 1.540
C1-H25: 1.091
C1-H26: 1.091
C1-H27: 1.090
C3-H28: 1.091
C3-H29: 1.091
C3-H30: 1.091
C4-H31: 1.094
C4-H32: 1.092
C5-H33: 1.084
C6-H34: 1.087
C7-H35: 1.098
C8-H36: 1.091
C8-H37: 1.094
N9-H38: 1.012
C10-H39: 1.096
C10-H40: 1.090
C11-H41: 1.098
C12-H42: 1.095
C12-H43: 1.093
C13-H44: 1.091
C13-H45: 1.090
C14-H46: 1.094
C14-H47: 1.093
C15-H48: 1.092
C15-H49: 1.092
C16-H50: 1.094
C16-H51: 1.094
C17-H52: 1.093
C17-H53: 1.090
C18-H54: 1.098
C20-H55: 1.084
C21-H56: 1.081
C24-H57: 1.083

angle: value (degrees)
C1-Si2-C3: 110.9
C1-Si2-C4: 111.1
C1-Si2-C19: 109.3
C3-Si2-C4: 109.7
C3-Si2-C19: 108.3
C4-Si2-C19: 107.6
Si2-C4-C5: 110.3
C4-C5-C6: 124.6
C5-C6-C7: 127.0
C6-C7-C8: 113.8
C6-C7-C18: 111.5
C8-C7-C18: 110.0
C7-C8-N9: 114.5
C8-N9-C10: 111.3